Molecules relaxed and distorted, calculated positions (Å). Atoms in the order of the SMILES, hydrogens last

O=C(CCCO)O/N=C/[SiH3]

0.415 eV higher:
21
positions
O -1.345 1.932 -0.565
C -0.762 0.929 -0.435
C 0.697 0.689 -0.338
C 1.528 1.949 -0.314
C 1.563 2.573 1.114
O 0.310 2.664 1.792
O -1.614 -0.147 -0.456
N -0.980 -1.402 -0.400
C -1.820 -2.353 -0.371
Si -1.135 -4.109 -0.316
H 0.919 0.068 0.509
H 0.972 0.034 -1.172
H 2.488 1.777 -0.595
H 1.056 2.666 -0.997
H 2.163 1.923 1.768
H 2.053 3.543 1.058
H -0.319 3.012 1.067
H -2.866 -2.094 -0.390
H 0.332 -4.063 -0.274
H -1.637 -4.743 0.934
H -1.636 -4.849 -1.444

Relaxed:
21
positions
O -1.301 1.999 -0.546
C -0.781 0.921 -0.450
C 0.699 0.668 -0.343
C 1.500 1.962 -0.291
C 1.574 2.559 1.107
O 0.311 2.679 1.736
O -1.620 -0.160 -0.463
N -0.954 -1.410 -0.397
C -1.812 -2.355 -0.387
Si -1.146 -4.103 -0.305
H 0.883 0.046 0.532
H 0.982 0.058 -1.202
H 2.520 1.766 -0.625
H 1.068 2.685 -0.983
H 2.165 1.911 1.754
H 2.079 3.528 1.060
H -0.322 2.982 1.079
H -2.874 -2.109 -0.423
H 0.322 -4.039 -0.307
H -1.647 -4.741 0.925
H -1.644 -4.851 -1.473

NCCSSCc1ccc(N)cc1

0.384 eV higher:
27
positions
N 1.380 2.945 2.432
C 1.244 1.702 1.689
C 0.641 1.813 0.294
S -1.039 2.516 0.258
S -2.130 1.303 1.467
C -2.671 -0.039 0.344
C -1.529 -0.772 -0.279
C -1.140 -0.639 -1.556
C -0.086 -1.181 -2.182
C 0.734 -2.007 -1.413
N 1.894 -2.567 -1.953
C 0.406 -2.215 -0.069
C -0.709 -1.606 0.484
H 0.473 3.383 2.529
H 1.959 3.599 1.919
H 0.638 1.016 2.279
H 2.232 1.247 1.590
H 0.637 0.849 -0.212
H 1.213 2.518 -0.316
H -3.325 0.392 -0.412
H -3.267 -0.684 0.993
H -1.818 0.076 -2.225
H 0.157 -1.007 -3.222
H 1.869 -2.683 -2.952
H 2.199 -3.409 -1.495
H 1.035 -2.851 0.541
H -0.935 -1.762 1.531

Relaxed:
27
positions
N 1.380 2.945 2.432
C 1.244 1.702 1.689
C 0.641 1.813 0.294
S -1.039 2.516 0.258
S -2.130 1.303 1.467
C -2.671 -0.039 0.344
C -1.529 -0.772 -0.279
C -1.202 -0.575 -1.617
C -0.086 -1.181 -2.182
C 0.734 -2.007 -1.413
N 1.894 -2.567 -1.953
C 0.406 -2.215 -0.069
C -0.709 -1.606 0.484
H 0.473 3.383 2.529
H 1.959 3.599 1.919
H 0.638 1.016 2.279
H 2.232 1.247 1.590
H 0.637 0.849 -0.212
H 1.213 2.518 -0.316
H -3.325 0.392 -0.412
H -3.267 -0.684 0.993
H -1.818 0.076 -2.225
H 0.157 -1.007 -3.222
H 1.869 -2.683 -2.952
H 2.199 -3.409 -1.495
H 1.035 -2.851 0.541
H -0.935 -1.762 1.531